Heats of reaction, calculated (gas phase, 298.15 K, ±0.5 kcal/mol)

reaction	type	heat of reaction (kcal/mol)	ΔG (kcal/mol)
C=CCOOC + methane, C = ethylene, C=C + CCOOC	exchange of groups with methane	3.9	2.7